# Tautomeric equilibria (computed, isolated molecules, 298.15 K, from a machine-learned potential, ±1.8 kJ/mol)

| tautomer A | tautomer B | ΔH (A to B) (kJ/mol) | ΔG (A to B) (kJ/mol) | B at equilibrium (%) |
| --- | --- | --- | --- | --- |
| NC(Br)C(=O)NCC1CC1 | NC(Br)=C(O)NCC1CC1 | 98.0 | 97.9 | <1 |
| NC(Br)C(=O)NCC1CC1 | NC(Br)C(O)=NCC1CC1 | 64.1 | 64.7 | <1 |
| NC(Br)C(=O)NCC1CC1 | N=C(Br)C(O)NCC1CC1 | 95.9 | 94.6 | <1 |
| NC(Br)C(=O)NCCO | NC(Br)=C(O)NCCO | 120.0 | 121.6 | <1 |
| NC(Br)C(=O)NCCO | N=C(Br)C(O)NCCO | 97.2 | 98.8 | <1 |
| NC(Br)C(=O)NCCO | NC(Br)C(O)=NCCO | 55.1 | 58.0 | <1 |